Computed reaction energies (gas phase, 298.15 K, from a machine-learned potential, ±3 kJ/mol):

reaction: type; ΔH (kJ/mol)
Nc1cncc(Br)c1 + Cl ⇌ Nc1cncc(Cl)c1 + Br: exchange of bromine for chlorine; 4.8
Nc1cncc(Br)c1 + ClCl ⇌ Nc1cncc(Br)c1Cl + Cl: chlorination of the aromatic ring; -119.4
Nc1cncc(Br)c1 + O[N+](=O)[O-] ⇌ Nc1cc(Br)cnc1[N+](=O)[O-] + O: nitration of the aromatic ring with nitric acid; -125.9
Nc1cncc(Br)c1 + ClCl ⇌ Nc1cc(Br)cnc1Cl + Cl: chlorination of the aromatic ring; -133.4
Nc1cncc(Br)c1 + O[N+](=O)[O-] ⇌ Nc1cnc([N+](=O)[O-])c(Br)c1 + O: nitration of the aromatic ring with nitric acid; -99.5
Nc1cncc(C=O)c1 + [H][H] ⇌ Nc1cncc(CO)c1: hydrogenation of the C=O bond; -59.6
Nc1cncc(C=O)c1 + OO ⇌ Nc1cncc(C(=O)O)c1 + O: oxidation of the C(=O)-H group with hydrogen peroxide; -363.8
Nc1cncc(C=O)c1 + CN ⇌ CN=Cc1cncc(N)c1 + O: imine formation with methylamine; -23.8
Nc1cncc(C=O)c1 + CO ⇌ COC(O)c1cncc(N)c1: addition of methanol to the carbonyl group; -34.7
Nc1cncc(C=O)c1 + O[N+](=O)[O-] ⇌ Nc1cncc(C=O)c1[N+](=O)[O-] + O: nitration of the aromatic ring with nitric acid; -99.1
Nc1cncc(C=O)c1 + O ⇌ Nc1cncc(C(O)O)c1: hydration of the carbonyl group; -14.4
Nc1cncc(C=O)c1 + O[N+](=O)[O-] ⇌ Nc1cnc([N+](=O)[O-])c(C=O)c1 + O: nitration of the aromatic ring with nitric acid; -105.9
Nc1cncc(C=O)c1 + ClCl ⇌ Nc1cnc(Cl)c(C=O)c1 + Cl: chlorination of the aromatic ring; -120.3
Nc1cncc(F)c1 + O[N+](=O)[O-] ⇌ Nc1cc(F)cnc1[N+](=O)[O-] + O: nitration of the aromatic ring with nitric acid; -127.0
Nc1cncc(F)c1 + ClCl ⇌ Nc1cncc(F)c1Cl + Cl: chlorination of the aromatic ring; -116.2
Nc1cncc(F)c1 + O[N+](=O)[O-] ⇌ Nc1cncc(F)c1[N+](=O)[O-] + O: nitration of the aromatic ring with nitric acid; -97.4
Nc1cncc(F)c1 + ClCl ⇌ Nc1cnc(Cl)c(F)c1 + Cl: chlorination of the aromatic ring; -118.5
Nc1cncc(N)c1 + O[N+](=O)[O-] ⇌ Nc1cncc(N)c1[N+](=O)[O-] + O: nitration of the aromatic ring with nitric acid; -130.7
Nc1cncc(N)c1 + O[N+](=O)[O-] ⇌ Nc1cnc([N+](=O)[O-])c(N)c1 + O: nitration of the aromatic ring with nitric acid; -137.3
Nc1cncc(N)c1 + ClCl ⇌ Nc1cncc(N)c1Cl + Cl: chlorination of the aromatic ring; -131.3
Nc1cncc(N)c1 + ClCl ⇌ Nc1cnc(Cl)c(N)c1 + Cl: chlorination of the aromatic ring; -134.9